Calculated positions (Å), a relaxed molecule. Atoms in no particular order

21
C8H10O3
H -1.528 -0.711 1.216
H 1.496 -1.186 0.955
H -0.848 1.557 1.940
C -0.085 0.795 1.925
O -0.310 -1.781 -1.589
C -1.064 1.191 -2.409
C 0.473 -1.414 0.654
O 1.880 0.702 -0.750
H 0.373 -0.025 -3.378
H 0.279 -2.477 0.788
H 0.962 1.589 -2.945
C 0.941 0.201 -1.322
H -1.589 1.527 -3.319
H 0.742 -0.731 3.311
C 0.362 0.744 -2.604
C 0.300 -1.092 -0.801
O -1.614 1.203 -1.335
H 0.901 1.137 1.647
C -0.486 -0.579 1.474
H -1.005 -0.323 3.618
C -0.181 -0.327 2.923

Bonds of each atom but hydrogen, with their lengths:
C4: H3 1.078, H18 1.080, C19 1.501, C21 1.505
O5: C16 1.212
C6: H13 1.103, C15 1.507, O17 1.207
C7: H2 1.090, H10 1.089, C16 1.500, C19 1.513
O8: C12 1.208
C12: O8 1.208, C15 1.508, C16 1.534
C15: C6 1.507, H9 1.091, H11 1.091, C12 1.508
C16: O5 1.212, C7 1.500, C12 1.534
O17: C6 1.207
C19: H1 1.082, C4 1.501, C7 1.513, C21 1.502
C21: C4 1.505, H14 1.080, C19 1.502, H20 1.078

Double bonds: O5=C16, C6=O17, O8=C12

SMILES: O=CCC(=O)C(=O)CC1CC1

Atoms in the order of the SMILES: O17, C6, C15, C12, O8, C16, O5, C7, C19, C21, C4